Geometry (calculated, gas phase, Å, at the energy minimum)

O=C[C@H]1[C@@H]2[C@H](CC[C@@H](C(=O)O)N2B(O)O)CCN1/C(=N/O)C(=O)O, C12H18BN3O8:

Rotational constants (GHz): 0.351, 0.179, 0.168

42
C12H18BN3O8
C 0.196 -3.128 -2.683
O -0.369 -1.062 3.066
N -1.355 -2.208 -0.950
H -1.442 0.598 4.652
C 0.611 -1.162 0.483
O 2.794 -1.927 1.182
H -1.271 2.612 2.354
C 1.429 0.517 -1.706
C 0.101 3.129 0.797
C 1.866 -1.177 1.348
C 0.028 0.255 0.330
O -0.837 -3.277 -3.549
C -0.179 -2.305 -1.481
H -0.521 -3.852 -4.259
B -0.718 0.250 2.841
H -0.215 2.589 -1.252
N -0.515 0.851 1.566
N 0.893 -1.725 -0.824
C 0.599 2.568 -0.522
H -0.801 0.153 -0.381
O 1.270 -3.618 -2.877
H 0.546 0.587 -2.349
H 1.988 -1.389 -2.573
C -2.262 2.318 0.536
O -1.290 1.037 3.816
H 1.983 1.150 0.280
O -2.414 -2.944 -1.444
O -3.017 1.210 0.483
H 1.873 -0.446 2.171
H 2.820 -1.019 -1.081
C 1.085 1.137 -0.352
H -0.309 4.128 0.665
H 2.220 1.098 -2.185
H -2.190 -3.258 -2.332
C 1.862 -0.939 -1.594
H 0.919 3.186 1.518
H -2.544 0.497 0.932
H -0.115 -1.806 0.972
H 1.404 3.184 -0.928
C -0.979 2.229 1.378
H -0.536 -1.371 3.956
O -2.609 3.330 -0.005

O=C[C@H]1[C@H]2CCCSCS[C@H]2N[C@@H]1S(=O)(=O)N[C@@H]1CN1, C11H19N3O3S3:

Rotational constants (GHz): 0.505, 0.157, 0.149

39
C11H19N3O3S3
H 3.716 -0.443 -1.347
H 1.768 3.331 0.589
H -2.923 -1.462 4.410
S -0.852 -2.371 0.962
O 0.548 -2.471 1.227
H 4.653 1.776 -0.835
S 2.916 3.219 -1.512
H 1.383 1.072 -2.602
C 3.575 1.640 -0.909
N -0.665 0.281 0.726
O -2.250 0.224 -2.273
C 1.472 3.440 -0.454
O -1.566 -3.429 0.322
H -2.971 0.205 2.767
H -1.393 0.963 0.881
H -3.483 -2.723 1.845
C 3.279 0.446 -1.810
H 3.804 0.598 -2.755
H -1.065 -1.359 2.898
H -2.227 -0.843 -0.169
C -0.369 -0.924 -1.304
C 1.810 0.188 -2.124
N -3.629 -1.676 3.714
H -4.610 -0.421 2.241
C -1.151 -0.877 -0.001
H -0.178 -1.942 -1.654
H 1.517 -0.950 -0.329
C 0.487 0.871 0.041
C -3.635 -0.641 2.651
S -0.008 2.445 -0.745
C -1.133 -0.214 -2.404
N -1.567 -2.093 2.411
C -3.002 -1.962 2.441
H 1.772 -0.619 -2.860
H 1.261 1.125 0.764
H 1.158 4.470 -0.610
C 0.959 -0.229 -0.931
H -0.611 -0.136 -3.370
H 3.210 1.490 0.106

O=C[C@H]1[C@H]2CCN[C@H]2CC[C@H]1[N+](=O)[O-], C9H14N2O3:

Rotational constants (GHz): 1.196, 0.582, 0.485

28
C9H14N2O3
O 3.600 -1.332 -0.732
C -0.658 -1.026 0.170
O 1.041 0.104 2.619
H 1.374 -1.275 -1.618
H 1.038 1.690 -0.950
O 3.441 0.828 -0.624
C 0.846 -0.742 0.392
C -1.461 -1.040 1.477
N -1.384 1.119 0.473
H -2.327 -1.689 1.360
H 1.393 1.041 -2.538
C 0.887 0.830 -1.597
H -0.731 -0.167 -2.609
H -0.744 -1.969 -0.371
H -1.067 1.505 -2.209
N 2.967 -0.288 -0.769
H -1.939 1.925 0.221
C -0.601 0.592 -1.833
C 1.479 -0.412 -0.961
C 1.105 0.338 1.434
H -1.491 0.871 2.564
H 1.301 -1.653 0.788
H 1.390 1.336 1.075
H -3.001 0.488 1.723
C -1.332 0.118 -0.587
H -2.337 -0.222 -0.882
C -1.911 0.428 1.663
H -0.875 -1.396 2.320

O=C[C@H]1[C@H]2CCN[C@H]2CC[C@@H]1[N+](=O)[O-], C9H14N2O3:

Rotational constants (GHz): 1.095, 0.591, 0.552

28
C9H14N2O3
C 1.978 -0.771 -0.771
C 0.920 -0.441 0.294
O -0.734 -1.915 2.682
H -0.099 -1.471 -2.114
H -0.252 -2.225 0.369
C -0.408 -1.182 0.076
N -1.253 -0.848 2.386
C -1.733 0.884 0.635
H -2.514 1.282 1.278
C -1.533 -0.593 0.916
H 2.972 -0.713 -0.333
O -2.037 -1.198 -1.694
H -2.454 -1.145 0.731
H 1.597 -0.076 -2.837
H 2.708 0.936 -1.910
H -0.203 1.752 1.870
H 0.640 2.046 -1.730
H 1.279 -0.675 1.296
C 1.800 0.329 -1.846
C -0.446 1.680 0.809
C 0.745 1.065 0.093
C -0.876 -1.260 -1.365
H -0.596 2.702 0.454
H 1.865 -1.776 -1.175
H -2.084 0.946 -0.394
N 0.649 1.103 -1.364
H 1.661 1.562 0.450
O -1.592 0.003 3.191

O=C[C@@H]1C[C@H](B(O)OCO)C1, C6H11BO4:

Rotational constants (GHz): 2.131, 0.614, 0.560

22
C6H11BO4
O 2.644 -0.934 -0.099
H -1.529 0.265 -1.355
C 1.454 0.229 -1.828
H 1.829 0.566 -2.794
H 1.019 -1.258 0.802
H -2.401 1.602 3.001
H 0.100 1.981 -1.830
C 0.344 -0.838 -1.843
O 0.198 -1.089 1.283
O -1.784 0.922 3.276
C -0.550 0.048 -0.931
H -1.423 -1.012 2.941
O -1.904 -0.044 1.179
H -3.131 -0.526 2.697
H 0.832 1.720 -0.242
C 2.615 -0.056 -0.936
B -0.728 -0.399 0.573
C 0.460 1.224 -1.138
H 0.638 -1.808 -1.445
H -0.073 -0.977 -2.837
C -2.087 -0.241 2.565
H 3.478 0.623 -1.038